**Computed bond dissociation enthalpy by substituent (gas phase, 298.15 K, ±0.02 eV)**

substituent: molecule; product; bond dissociation enthalpy (eV)
H: CCCCCC(C)(C)C; [CH2]CC + [CH2]CC(C)(C)C; 3.823
ethynyl: C#CCCCCCC(C)(C)C; C#CCC[CH2] + [CH2]CC(C)(C)C; 3.835
vinyl: C=CCCCCCC(C)(C)C; [CH2]CCC=C + [CH2]CC(C)(C)C; 3.831
phenyl: CC(C)(C)CCCCCc1ccccc1; [CH2]CC(C)(C)C + [CH2]CCc1ccccc1; 3.830
isopropyl: CC(C)CCCCCC(C)(C)C; [CH2]CCC(C)C + [CH2]CC(C)(C)C; 3.827
tert-butyl: CC(C)(C)CCCCCC(C)(C)C; [CH2]CC(C)(C)C + [CH2]CCC(C)(C)C; 3.830
mercapto: CC(C)(C)CCCCCS; [CH2]CC(C)(C)C + [CH2]CCS; 3.826
acetyl: CC(=O)CCCCCC(C)(C)C; [CH2]CCC(C)=O + [CH2]CC(C)(C)C; 3.833
methylsulfonyl: CC(C)(C)CCCCCS(C)(=O)=O; [CH2]CC(C)(C)C + [CH2]CCS(C)(=O)=O; 3.833
bromo: CC(C)(C)CCCCCBr; [CH2]CC(C)(C)C + [CH2]CCBr; 3.843
hydroxymethyl: CC(C)(C)CCCCCCO; [CH2]CC(C)(C)C + [CH2]CCCO; 3.830
acetamido: CC(=O)NCCCCCC(C)(C)C; [CH2]CCNC(C)=O + [CH2]CC(C)(C)C; 3.851

acetyl: CC(=O)c1cccc2ccc(S(C)(=O)=O)cc12; CC(=O)c1cc[c]c2ccc(S(C)(=O)=O)cc12 + [H]; 4.918
hydroxymethyl: CS(=O)(=O)c1ccc2cccc(CO)c2c1; CS(=O)(=O)c1ccc2[c]ccc(CO)c2c1 + [H]; 4.921
isopropyl: CC(C)c1cccc2ccc(S(C)(=O)=O)cc12; CC(C)c1cc[c]c2ccc(S(C)(=O)=O)cc12 + [H]; 4.925
dimethylamino: CN(C)c1cccc2ccc(S(C)(=O)=O)cc12; CN(C)c1cc[c]c2ccc(S(C)(=O)=O)cc12 + [H]; 4.941
carboxy: CS(=O)(=O)c1ccc2cccc(C(=O)O)c2c1; CS(=O)(=O)c1ccc2[c]ccc(C(=O)O)c2c1 + [H]; 4.917
trifluoromethyl: CS(=O)(=O)c1ccc2cccc(C(F)(F)F)c2c1; CS(=O)(=O)c1ccc2[c]ccc(C(F)(F)F)c2c1 + [H]; 4.928
acetoxy: CC(=O)Oc1cccc2ccc(S(C)(=O)=O)cc12; CC(=O)Oc1cc[c]c2ccc(S(C)(=O)=O)cc12 + [H]; 4.943
aminomethyl: CS(=O)(=O)c1ccc2cccc(CN)c2c1; CS(=O)(=O)c1ccc2[c]ccc(CN)c2c1 + [H]; 4.919
ethyl: CCc1cccc2ccc(S(C)(=O)=O)cc12; CCc1cc[c]c2ccc(S(C)(=O)=O)cc12 + [H]; 4.924
methylthio: CSc1cccc2ccc(S(C)(=O)=O)cc12; CSc1cc[c]c2ccc(S(C)(=O)=O)cc12 + [H]; 4.922
cyclopropyl: CS(=O)(=O)c1ccc2cccc(C3CC3)c2c1; CS(=O)(=O)c1ccc2[c]ccc(C3CC3)c2c1 + [H]; 4.924
amino: CS(=O)(=O)c1ccc2cccc(N)c2c1; CS(=O)(=O)c1ccc2[c]ccc(N)c2c1 + [H]; 4.958

ethynyl: C#CC1CCN(C#C)C(=O)C1; C#CC1[CH]C(=O)N(C#C)CC1 + [H]; 4.102
methylsulfonyl: C#CC1CCN(S(C)(=O)=O)C(=O)C1; C#CC1[CH]C(=O)N(S(C)(=O)=O)CC1 + [H]; 4.096
acetamido: C#CC1CCN(NC(C)=O)C(=O)C1; C#CC1[CH]C(=O)N(NC(C)=O)CC1 + [H]; 4.136
acetyl: C#CC1CCN(C(C)=O)C(=O)C1; C#CC1[CH]C(=O)N(C(C)=O)CC1 + [H]; 4.061
vinyl: C#CC1CCN(C=C)C(=O)C1; C#CC1[CH]C(=O)N(C=C)CC1 + [H]; 4.104
methyl: C#CC1CCN(C)C(=O)C1; C#CC1[CH]C(=O)N(C)CC1 + [H]; 4.134
nitro: C#CC1CCN([N+](=O)[O-])C(=O)C1; C#CC1[CH]C(=O)N([N+](=O)[O-])CC1 + [H]; 4.131
fluoro: C#CC1CCN(F)C(=O)C1; C#CC1[CH]C(=O)N(F)CC1 + [H]; 4.173
tert-butyl: C#CC1CCN(C(C)(C)C)C(=O)C1; C#CC1[CH]C(=O)N(C(C)(C)C)CC1 + [H]; 4.108
methylthio: C#CC1CCN(SC)C(=O)C1; C#CC1[CH]C(=O)N(SC)CC1 + [H]; 4.123
isopropyl: C#CC1CCN(C(C)C)C(=O)C1; C#CC1[CH]C(=O)N(C(C)C)CC1 + [H]; 4.122
phenyl: C#CC1CCN(c2ccccc2)C(=O)C1; C#CC1[CH]C(=O)N(c2ccccc2)CC1 + [H]; 4.096